Bond dissociation enthalpies (calculated, isolated molecules, 298.15 K, ±0.02 eV)

O=C(NCCO)OCC1CC1

{"bond": "C-C", "radicals_formed": "[CH2]NC(=O)OCC1CC1 + [CH2]O", "bond_dissociation_enthalpy_ev": 3.556}
{"bond": "C-O", "radicals_formed": "[O]C(=O)NCCO + [CH2]C1CC1", "bond_dissociation_enthalpy_ev": 3.784}
{"bond": "C-H", "radicals_formed": "O=C(NC[CH]O)OCC1CC1 + [H]", "bond_dissociation_enthalpy_ev": 4.031}
{"bond": "C-H", "radicals_formed": "O=C(N[CH]CO)OCC1CC1 + [H]", "bond_dissociation_enthalpy_ev": 4.084}
{"bond": "C-O", "radicals_formed": "[CH2]CNC(=O)OCC1CC1 + [OH]", "bond_dissociation_enthalpy_ev": 4.169}
{"bond": "C-H", "radicals_formed": "O=C(NCCO)O[CH]C1CC1 + [H]", "bond_dissociation_enthalpy_ev": 4.207}
{"bond": "C-N", "radicals_formed": "[NH]C(=O)OCC1CC1 + [CH2]CO", "bond_dissociation_enthalpy_ev": 4.248}
{"bond": "C-C", "radicals_formed": "[CH2]OC(=O)NCCO + [CH]1CC1", "bond_dissociation_enthalpy_ev": 4.294}
{"bond": "C-O", "radicals_formed": "O=[C]NCCO + [O]CC1CC1", "bond_dissociation_enthalpy_ev": 4.318}
{"bond": "C-N", "radicals_formed": "O=[C]OCC1CC1 + [NH]CCO", "bond_dissociation_enthalpy_ev": 4.382}
{"bond": "O-H", "radicals_formed": "[O]CCNC(=O)OCC1CC1 + [H]", "bond_dissociation_enthalpy_ev": 4.581}
{"bond": "N-H", "radicals_formed": "O=C([N]CCO)OCC1CC1 + [H]", "bond_dissociation_enthalpy_ev": 4.654}
{"bond": "C-H", "radicals_formed": "O=C(NCCO)OC[C]1CC1 + [H]", "bond_dissociation_enthalpy_ev": 4.673}
{"bond": "C-H", "radicals_formed": "O=C(NCCO)OCC1[CH]C1 + [H]", "bond_dissociation_enthalpy_ev": 4.747}

O=C(NCCO)OCCc1ccccc1

{"bond": "C-C", "radicals_formed": "[CH2]OC(=O)NCCO + [CH2]c1ccccc1", "bond_dissociation_enthalpy_ev": 3.456}
{"bond": "C-C", "radicals_formed": "[CH2]NC(=O)OCCc1ccccc1 + [CH2]O", "bond_dissociation_enthalpy_ev": 3.626}
{"bond": "C-O", "radicals_formed": "[O]C(=O)NCCO + [CH2]Cc1ccccc1", "bond_dissociation_enthalpy_ev": 3.999}
{"bond": "C-H", "radicals_formed": "O=C(NCCO)OC[CH]c1ccccc1 + [H]", "bond_dissociation_enthalpy_ev": 4.017}
{"bond": "C-H", "radicals_formed": "O=C(NC[CH]O)OCCc1ccccc1 + [H]", "bond_dissociation_enthalpy_ev": 4.072}
{"bond": "C-H", "radicals_formed": "O=C(N[CH]CO)OCCc1ccccc1 + [H]", "bond_dissociation_enthalpy_ev": 4.168}
{"bond": "C-O", "radicals_formed": "[CH2]CNC(=O)OCCc1ccccc1 + [OH]", "bond_dissociation_enthalpy_ev": 4.239}
{"bond": "C-N", "radicals_formed": "[NH]C(=O)OCCc1ccccc1 + [CH2]CO", "bond_dissociation_enthalpy_ev": 4.311}
{"bond": "C-H", "radicals_formed": "O=C(NCCO)O[CH]Cc1ccccc1 + [H]", "bond_dissociation_enthalpy_ev": 4.333}
{"bond": "C-O", "radicals_formed": "O=[C]NCCO + [O]CCc1ccccc1", "bond_dissociation_enthalpy_ev": 4.407}
{"bond": "C-N", "radicals_formed": "O=[C]OCCc1ccccc1 + [NH]CCO", "bond_dissociation_enthalpy_ev": 4.468}
{"bond": "C-C", "radicals_formed": "[CH2]COC(=O)NCCO + [c]1ccccc1", "bond_dissociation_enthalpy_ev": 4.573}
{"bond": "O-H", "radicals_formed": "[O]CCNC(=O)OCCc1ccccc1 + [H]", "bond_dissociation_enthalpy_ev": 4.587}
{"bond": "N-H", "radicals_formed": "O=C([N]CCO)OCCc1ccccc1 + [H]", "bond_dissociation_enthalpy_ev": 4.719}
{"bond": "C-H", "radicals_formed": "O=C(NCCO)OCCc1c[c]ccc1 + [H]", "bond_dissociation_enthalpy_ev": 4.877}
{"bond": "C-H", "radicals_formed": "O=C(NCCO)OCCc1[c]cccc1 + [H]", "bond_dissociation_enthalpy_ev": 4.892}
{"bond": "C-H", "radicals_formed": "O=C(NCCO)OCCc1cc[c]cc1 + [H]", "bond_dissociation_enthalpy_ev": 4.907}

O=C(NCCO)OCCl

{"bond": "C-Cl", "radicals_formed": "[CH2]OC(=O)NCCO + [Cl]", "bond_dissociation_enthalpy_ev": 3.506}
{"bond": "C-C", "radicals_formed": "[CH2]NC(=O)OCCl + [CH2]O", "bond_dissociation_enthalpy_ev": 3.532}
{"bond": "C-O", "radicals_formed": "[O]C(=O)NCCO + [CH2]Cl", "bond_dissociation_enthalpy_ev": 3.671}
{"bond": "C-H", "radicals_formed": "O=C(NC[CH]O)OCCl + [H]", "bond_dissociation_enthalpy_ev": 4.025}
{"bond": "C-H", "radicals_formed": "O=C(N[CH]CO)OCCl + [H]", "bond_dissociation_enthalpy_ev": 4.054}
{"bond": "C-O", "radicals_formed": "[CH2]CNC(=O)OCCl + [OH]", "bond_dissociation_enthalpy_ev": 4.064}
{"bond": "C-O", "radicals_formed": "O=[C]NCCO + [O]CCl", "bond_dissociation_enthalpy_ev": 4.097}
{"bond": "C-H", "radicals_formed": "O=C(NCCO)O[CH]Cl + [H]", "bond_dissociation_enthalpy_ev": 4.183}
{"bond": "C-N", "radicals_formed": "[NH]C(=O)OCCl + [CH2]CO", "bond_dissociation_enthalpy_ev": 4.204}
{"bond": "C-N", "radicals_formed": "O=[C]OCCl + [NH]CCO", "bond_dissociation_enthalpy_ev": 4.366}
{"bond": "O-H", "radicals_formed": "[O]CCNC(=O)OCCl + [H]", "bond_dissociation_enthalpy_ev": 4.575}
{"bond": "N-H", "radicals_formed": "O=C([N]CCO)OCCl + [H]", "bond_dissociation_enthalpy_ev": 4.629}

O=C(NCCO)OCF

{"bond": "C-C", "radicals_formed": "[CH2]NC(=O)OCF + [CH2]O", "bond_dissociation_enthalpy_ev": 3.566}
{"bond": "C-H", "radicals_formed": "O=C(NC[CH]O)OCF + [H]", "bond_dissociation_enthalpy_ev": 4.031}
{"bond": "C-H", "radicals_formed": "O=C(N[CH]CO)OCF + [H]", "bond_dissociation_enthalpy_ev": 4.061}
{"bond": "C-O", "radicals_formed": "[O]C(=O)NCCO + [CH2]F", "bond_dissociation_enthalpy_ev": 4.107}
{"bond": "C-O", "radicals_formed": "O=[C]NCCO + [O]CF", "bond_dissociation_enthalpy_ev": 4.118}
{"bond": "C-O", "radicals_formed": "[CH2]CNC(=O)OCF + [OH]", "bond_dissociation_enthalpy_ev": 4.156}
{"bond": "C-N", "radicals_formed": "[NH]C(=O)OCF + [CH2]CO", "bond_dissociation_enthalpy_ev": 4.300}
{"bond": "C-H", "radicals_formed": "O=C(NCCO)O[CH]F + [H]", "bond_dissociation_enthalpy_ev": 4.417}
{"bond": "C-N", "radicals_formed": "O=[C]OCF + [NH]CCO", "bond_dissociation_enthalpy_ev": 4.438}
{"bond": "O-H", "radicals_formed": "[O]CCNC(=O)OCF + [H]", "bond_dissociation_enthalpy_ev": 4.580}
{"bond": "N-H", "radicals_formed": "O=C([N]CCO)OCF + [H]", "bond_dissociation_enthalpy_ev": 4.715}
{"bond": "C-F", "radicals_formed": "[CH2]OC(=O)NCCO + [F]", "bond_dissociation_enthalpy_ev": 5.019}

O=C(NCCO)OCS

{"bond": "C-S", "radicals_formed": "[CH2]OC(=O)NCCO + [SH]", "bond_dissociation_enthalpy_ev": 3.246}
{"bond": "C-C", "radicals_formed": "[CH2]NC(=O)OCS + [CH2]O", "bond_dissociation_enthalpy_ev": 3.559}
{"bond": "C-O", "radicals_formed": "[O]C(=O)NCCO + [CH2]S", "bond_dissociation_enthalpy_ev": 3.623}
{"bond": "S-H", "radicals_formed": "O=C(NCCO)OC[S] + [H]", "bond_dissociation_enthalpy_ev": 3.806}
{"bond": "C-H", "radicals_formed": "O=C(N[CH]CO)OCS + [H]", "bond_dissociation_enthalpy_ev": 4.054}
{"bond": "C-H", "radicals_formed": "O=C(NC[CH]O)OCS + [H]", "bond_dissociation_enthalpy_ev": 4.125}
{"bond": "C-O", "radicals_formed": "[CH2]CNC(=O)OCS + [OH]", "bond_dissociation_enthalpy_ev": 4.159}
{"bond": "C-H", "radicals_formed": "O=C(NCCO)O[CH]S + [H]", "bond_dissociation_enthalpy_ev": 4.211}
{"bond": "C-N", "radicals_formed": "[NH]C(=O)OCS + [CH2]CO", "bond_dissociation_enthalpy_ev": 4.274}
{"bond": "C-O", "radicals_formed": "O=[C]NCCO + [O]CS", "bond_dissociation_enthalpy_ev": 4.306}
{"bond": "C-N", "radicals_formed": "O=[C]OCS + [NH]CCO", "bond_dissociation_enthalpy_ev": 4.443}
{"bond": "O-H", "radicals_formed": "[O]CCNC(=O)OCS + [H]", "bond_dissociation_enthalpy_ev": 4.580}
{"bond": "N-H", "radicals_formed": "O=C([N]CCO)OCS + [H]", "bond_dissociation_enthalpy_ev": 4.689}

O=C(NCCc1ccccc1)OCBr

{"bond": "C-Br", "radicals_formed": "[CH2]OC(=O)NCCc1ccccc1 + [Br]", "bond_dissociation_enthalpy_ev": 2.970}
{"bond": "C-C", "radicals_formed": "[CH2]NC(=O)OCBr + [CH2]c1ccccc1", "bond_dissociation_enthalpy_ev": 3.178}
{"bond": "C-O", "radicals_formed": "[O]C(=O)NCCc1ccccc1 + [CH2]Br", "bond_dissociation_enthalpy_ev": 3.786}
{"bond": "C-H", "radicals_formed": "O=C(NC[CH]c1ccccc1)OCBr + [H]", "bond_dissociation_enthalpy_ev": 4.083}
{"bond": "C-H", "radicals_formed": "O=C(N[CH]Cc1ccccc1)OCBr + [H]", "bond_dissociation_enthalpy_ev": 4.186}
{"bond": "C-O", "radicals_formed": "O=[C]NCCc1ccccc1 + [O]CBr", "bond_dissociation_enthalpy_ev": 4.195}
{"bond": "C-H", "radicals_formed": "O=C(NCCc1ccccc1)O[CH]Br + [H]", "bond_dissociation_enthalpy_ev": 4.307}
{"bond": "C-N", "radicals_formed": "[NH]C(=O)OCBr + [CH2]Cc1ccccc1", "bond_dissociation_enthalpy_ev": 4.332}
{"bond": "C-N", "radicals_formed": "O=[C]OCBr + [NH]CCc1ccccc1", "bond_dissociation_enthalpy_ev": 4.547}
{"bond": "C-C", "radicals_formed": "[CH2]CNC(=O)OCBr + [c]1ccccc1", "bond_dissociation_enthalpy_ev": 4.635}
{"bond": "N-H", "radicals_formed": "O=C([N]CCc1ccccc1)OCBr + [H]", "bond_dissociation_enthalpy_ev": 4.759}
{"bond": "C-H", "radicals_formed": "O=C(NCCc1c[c]ccc1)OCBr + [H]", "bond_dissociation_enthalpy_ev": 4.883}
{"bond": "C-H", "radicals_formed": "O=C(NCCc1[c]cccc1)OCBr + [H]", "bond_dissociation_enthalpy_ev": 4.887}
{"bond": "C-H", "radicals_formed": "O=C(NCCc1cc[c]cc1)OCBr + [H]", "bond_dissociation_enthalpy_ev": 4.901}